Geometry and vibrations (calculated, isolated molecules, Å, at the energy minimum):

**COC(=O)[C@H]1C[C@@H](C(F)F)C[C@H]2CCS[C@@]2(B(O)O)[C@@H]1C(F)(F)F, C13H18BF5O4S**

42
COC(=O)[C@H]1C[C@@H](C(F)F)C[C@H]2CCS[C@@]2(B(O)O)[C@@H]1C(F)(F)F
H -1.561 3.326 -2.957
C 0.611 0.708 0.551
H 2.819 -0.932 4.104
H 2.331 -2.630 3.965
H -2.159 0.631 -0.060
H 1.778 3.037 -2.005
F -3.834 -2.276 -0.677
C 1.844 1.432 1.084
H -2.790 -0.216 -1.457
H -0.207 1.072 1.178
H -2.587 2.456 -1.807
F 1.752 2.756 0.901
S -0.394 2.857 -0.903
H -0.322 1.337 -3.514
H -1.310 -2.173 -0.901
C -1.588 2.514 -2.235
H -1.122 -0.894 1.852
H 1.383 -1.516 4.992
B 1.670 1.134 -1.828
C -0.687 -1.442 1.016
H 2.955 -0.021 -2.706
C -2.972 -2.075 0.357
C 0.343 1.151 -0.917
C 1.653 -1.304 1.799
H -2.837 -3.029 0.867
F 2.013 1.247 2.397
C -1.917 -0.126 -0.808
O 2.152 -0.089 -2.185
F -3.593 -1.227 1.225
F 2.968 1.036 0.478
H 1.111 -1.255 -0.208
C 0.695 -0.840 0.710
O 2.772 -1.695 1.598
H -0.233 -0.592 -2.054
C 1.971 -1.612 4.087
C -1.677 -1.475 -0.141
O 1.088 -1.263 3.015
H -0.538 -2.467 1.365
C -0.720 0.302 -1.660
H -1.968 0.715 -3.392
O 2.263 2.255 -2.298
C -1.158 1.181 -2.829

Harmonic vibrations (cm^-1): 28, 55, 62, 69, 82, 87, 91, 100, 123, 124, 147, 160, 163, 170, 177, 196, 221, 226, 238, 258, 273, 279, 304, 319, 354, 363, 389, 420, 452, 466, 492, 507, 524, 548, 556, 572, 584, 634, 646, 678, 683, 700, 713, 742, 751, 801, 820, 851, 873, 898, 908, 915, 937, 956, 987, 996, 1028, 1037, 1048, 1060, 1070, 1081, 1088, 1095, 1116, 1128, 1152, 1158, 1181, 1185, 1187, 1199, 1213, 1220, 1222, 1254, 1275, 1284, 1291, 1297, 1301, 1333, 1335, 1352, 1355, 1373, 1375, 1387, 1388, 1402, 1410, 1430, 1433, 1442, 1478, 1491, 1496, 1496, 1506, 1508, 1509, 1798, 3025, 3036, 3039, 3042, 3056, 3059, 3065, 3069, 3085, 3087, 3088, 3096, 3101, 3131, 3148, 3180, 3738, 3852
Zero-point energy: 8.805 eV
Entropy at 298.15 K (vibrations below 60 cm^-1 counted as 60): 670.1 J/(mol K)
Rotational constants (GHz): 0.250, 0.226, 0.147

**COC(=O)[C@H]1C[C@H](C(N)=O)[C@H](C(C)=O)[C@](C)(C(=O)O)C1, C13H19NO6**

39
COC(=O)[C@H]1C[C@H](C(N)=O)[C@H](C(C)=O)[C@](C)(C(=O)O)C1
C 1.558 -1.086 1.622
C 1.521 -0.956 0.113
H 1.758 -0.064 4.041
H 1.345 3.996 -1.334
C -1.031 0.409 -2.302
H -0.979 2.177 1.358
H 0.768 2.171 1.657
H 1.770 0.469 -1.444
C 1.531 0.496 -0.384
C 2.661 -0.457 3.580
O 0.805 -1.757 2.288
O -2.659 -1.776 -1.706
C -1.014 0.410 -0.767
C -0.970 -1.007 -0.168
O 1.450 3.132 -0.915
O 2.563 -0.378 2.154
H -2.194 0.721 -4.052
H -2.341 1.986 -2.803
H -3.162 -3.512 0.011
C -0.066 1.588 1.268
C 0.187 1.225 -0.210
H 2.457 -1.408 -0.227
H -1.976 -2.947 1.139
C 0.348 -1.730 -0.470
H 0.318 -2.733 -0.048
C -2.125 -1.878 -0.618
H -1.931 0.897 -0.430
H -1.049 -0.911 0.916
C 0.226 2.572 -0.913
O -0.737 3.138 -1.366
H 0.474 -1.812 -1.549
H 2.312 1.057 0.123
N -2.501 -2.812 0.295
H -0.177 0.702 1.889
C -2.268 0.914 -2.986
O -0.043 0.075 -2.926
H -3.149 0.428 -2.576
H 2.802 -1.487 3.894
H 3.521 0.148 3.846

Harmonic vibrations (cm^-1): 33, 41, 49, 58, 68, 86, 104, 118, 145, 158, 164, 171, 192, 202, 236, 249, 257, 267, 284, 297, 310, 328, 335, 361, 373, 400, 466, 495, 510, 563, 584, 597, 604, 625, 640, 662, 695, 746, 764, 790, 809, 833, 865, 886, 913, 933, 967, 978, 993, 1002, 1027, 1049, 1061, 1092, 1112, 1121, 1137, 1164, 1180, 1185, 1199, 1209, 1217, 1243, 1250, 1283, 1295, 1302, 1330, 1344, 1369, 1375, 1388, 1392, 1402, 1410, 1420, 1447, 1475, 1477, 1481, 1488, 1492, 1497, 1507, 1511, 1516, 1631, 1754, 1765, 1771, 1801, 3041, 3043, 3057, 3061, 3064, 3069, 3074, 3088, 3120, 3124, 3136, 3140, 3143, 3146, 3169, 3181, 3597, 3735, 3764
Zero-point energy: 8.749 eV
Entropy at 298.15 K (vibrations below 60 cm^-1 counted as 60): 622.6 J/(mol K)
Rotational constants (GHz): 0.433, 0.331, 0.220

**COC(=O)[C@H]1C[C@H](C(N)=O)[C@@H](C(C)=O)[C@@](C)(C(=O)O)C1, C13H19NO6**

39
COC(=O)[C@H]1C[C@H](C(N)=O)[C@@H](C(C)=O)[C@@](C)(C(=O)O)C1
C 1.519 -4.465 1.336
H -0.464 2.441 -0.695
O 0.233 3.096 1.845
H -2.953 2.799 -0.755
N 0.098 -0.350 -3.315
C -1.045 0.475 -1.294
C 0.291 -2.765 0.313
H -1.803 -1.038 0.014
O 0.042 1.864 -2.924
C -2.806 2.761 0.324
C 0.302 -1.327 -0.147
H 1.911 0.733 -1.171
C 1.882 1.366 -0.287
H 2.778 1.169 0.301
H 1.603 -0.634 1.433
H 0.493 -0.177 -4.222
H -3.754 2.635 0.838
H -2.349 3.705 0.623
O -2.045 0.955 1.676
C -1.040 -0.957 -0.762
H 1.893 2.401 -0.623
O 1.567 1.529 2.717
C -0.646 1.488 -0.199
H 2.508 -4.585 1.763
H 1.370 -5.154 0.510
H 0.752 -4.638 2.086
C 0.628 -0.387 1.017
O -0.634 -3.528 0.191
H -0.252 -1.265 -3.108
C 0.751 2.011 1.761
C -0.247 0.736 -2.574
C 0.630 1.082 0.565
O 1.462 -3.111 0.872
H -2.071 0.716 -1.597
C -1.853 1.665 0.711
H 1.606 2.209 3.402
H 1.097 -1.256 -0.896
H -1.333 -1.675 -1.528
H -0.119 -0.524 1.798

Harmonic vibrations (cm^-1): 23, 39, 48, 59, 72, 88, 104, 107, 138, 150, 154, 163, 170, 198, 242, 256, 262, 272, 294, 297, 325, 336, 344, 352, 374, 423, 447, 487, 500, 526, 564, 601, 608, 619, 632, 654, 700, 745, 759, 787, 818, 830, 868, 889, 921, 926, 962, 974, 989, 1006, 1026, 1044, 1066, 1090, 1105, 1131, 1140, 1161, 1177, 1186, 1204, 1216, 1219, 1237, 1267, 1277, 1299, 1319, 1326, 1336, 1344, 1378, 1385, 1391, 1395, 1412, 1421, 1427, 1474, 1479, 1484, 1490, 1497, 1502, 1508, 1510, 1514, 1626, 1754, 1767, 1788, 1799, 3011, 3036, 3043, 3048, 3059, 3066, 3073, 3093, 3097, 3115, 3129, 3132, 3136, 3148, 3162, 3180, 3606, 3744, 3768
Zero-point energy: 8.736 eV
Entropy at 298.15 K (vibrations below 60 cm^-1 counted as 60): 625.5 J/(mol K)
Rotational constants (GHz): 0.426, 0.281, 0.229